Computed enthalpies of isomers (gas phase, 298.15 K):

C6H14N2 (±0.8 kJ/mol):

isomer,relative enthalpy (kJ/mol)
CN[C@H]1CCC[C@@H]1N,0
CN[C@H]1CCC[C@H]1N,1

C8H6FN (±1.9 kJ/mol):

isomer,relative enthalpy (kJ/mol)
Fc1ccc2cc[nH]c2c1,0
Fc1cccc2cc[nH]c12,3
Fc1cc2ccccc2[nH]1,12
N#CCc1cccc(F)c1,36
N#CCc1ccc(F)cc1,36
N#Cc1ccc(CF)cc1,39
N#Cc1cccc(CF)c1,39
N#C[C@H](F)c1ccccc1,65
CC#Cc1cccnc1F,154
C#CCc1cccnc1F,181
C#Cc1cccnc1CF,197
C#Cc1ncccc1CF,200

C12H13N7O4S (±4 kJ/mol):

isomer,relative enthalpy (kJ/mol)
CC(=O)Nc1c(NC(=O)c2nn(C(C)=O)cc2S)cnn1C(N)=O,0
NC(=O)c1nc(Cc2cnns2)nc2c1[C@H](N)CO[C@]2(O)C(N)=O,69
CC(=O)Nc1cc(C(N)=O)nnc1NS(=O)(=O)c1cnc(C)cn1,131
O=C(Nc1ncnc2c1CCNCC2)Nc1onc(S)c1[N+](=O)[O-],445